Electron affinities of radicals (computed, gas phase, 298.15 K, ±0.6 kcal/mol)

radical,anion,electron affinity (kcal/mol)
NC(=O)C12CCC(C#Cc3nnno3)CC1[N]NC2,NC(=O)C12CCC(C#Cc3nnno3)CC1[N-]NC2,26.9
NC(=O)C1([O])CCC1,NC(=O)C1([O-])CCC1,59.1
[NH]C(=O)C12CCCCCSC1CC2,[NH-]C(=O)C12CCCCCSC1CC2,70.8
[NH]C(=O)C1(O)CCC1,[NH-]C(=O)C1(O)CCC1,78.0
[NH]C(=O)C12CCC(C#Cc3nnno3)CC1NNC2,[NH-]C(=O)C12CCC(C#Cc3nnno3)CC1NNC2,83.0